Enthalpies of isomers, calculated (isolated molecules, 298.15 K)

**C16H13Cl (±0.03 eV)**

isomer: relative enthalpy (eV)
Cc1ccc(C=C=Cc2ccc(Cl)cc2)cc1: 0.000
Cc1ccc(CC#Cc2ccc(Cl)cc2)cc1: 0.197
Cc1ccc(C2=C[C@H]2c2ccc(Cl)cc2)cc1: 0.775

**C11H24N4OSi (±0.012 eV)**

C[C@](CNO)(c1cc[nH]n1)[C@H](CN)[Si](C)(C)C: 0.000
C[C@](CNO)(c1cc[nH]n1)[C@@H](CN)[Si](C)(C)C: 0.008